# Computed conformers of N#C/C=C\[C@@H](O)[C@H]1CO1 (gas phase, atoms numbered as in the SMILES, hydrogens last, machine-learned potential, ±0.1 kcal/mol)

conformer: shape | ΔE (kcal/mol)
1: C3-C4-C5-O6 156°; C4-C5-O6-H13 175°; C4-C5-C7-C8 107° | 0.00
2: C3-C4-C5-O6 131°; C4-C5-O6-H13 81°; C4-C5-C7-C8 -153°; hydrogen bond O6-H···O9 2.18 Å | 0.20
3: C3-C4-C5-O6 -17°; C4-C5-O6-H13 74°; C4-C5-C7-C8 -154° | 1.93
4: C3-C4-C5-O6 123°; C4-C5-O6-H13 -56°; C4-C5-C7-C8 -130° | 1.98